Geometry, computed (isolated molecules, Å, at the energy minimum):

**C#CN(Cl)C(=O)O, C3H2ClNO2**

Rotational constants (GHz): 2.597, 2.426, 1.254

9
C3H2ClNO2
C 1.00 -0.06 -0.62
H 2.65 -1.35 -1.49
C 1.88 -0.74 -1.09
Cl 0.16 2.40 -0.41
H -1.78 -1.27 1.28
O -1.00 -1.03 0.76
N 0.04 0.73 -0.11
C -1.05 0.30 0.62
O -1.90 1.02 1.06

**C#CN(SC)C(=O)O, C4H5NO2S**

Rotational constants (GHz): 2.119, 1.694, 1.070

13
C4H5NO2S
O 0.94 1.86 -0.95
N 0.39 -0.31 -0.45
C 1.21 0.82 -0.42
O 2.32 0.58 0.28
C -2.12 0.61 -0.19
H -2.20 0.05 0.74
C 0.85 -2.39 0.95
S -1.06 -0.26 -1.35
H 1.04 -3.27 1.52
H -1.74 1.61 -0.02
H 2.82 1.41 0.27
C 0.66 -1.40 0.30
H -3.10 0.67 -0.67

**C#CN([SiH3])C(=O)O, C3H5NO2Si**

Rotational constants (GHz): 2.525, 2.371, 1.241

12
C3H5NO2Si
H 1.62 2.07 -0.35
O -1.24 1.63 -0.86
O -2.19 0.08 0.48
N 0.03 -0.02 0.00
Si 1.41 0.71 -0.85
H -2.96 0.63 0.29
C 0.28 -2.12 1.44
H 1.16 0.69 -2.29
C 0.13 -1.13 0.77
H 0.39 -3.00 2.03
H 2.53 -0.17 -0.49
C -1.17 0.64 -0.17

**C=C(C)N(C(=O)O)C(F)F, C5H7F2NO2**

Rotational constants (GHz): 1.531, 1.294, 0.937

17
C5H7F2NO2
H -0.29 2.23 -0.94
N -0.02 -0.34 -0.56
C -0.07 1.97 0.08
C 1.07 -0.53 -1.45
F 2.22 -0.63 -0.75
F 1.22 0.54 -2.26
H 0.91 -1.42 -2.04
C 0.39 0.23 1.83
C 0.07 0.70 0.45
H -2.71 -1.56 0.13
O -2.02 -0.91 0.27
H 0.43 1.07 2.52
O -1.17 -2.11 -1.44
H 1.36 -0.28 1.84
H -0.36 -0.48 2.18
C -1.07 -1.21 -0.65
H 0.04 2.75 0.81

**C=C(C)N(C(=O)O)[Si](C)(C)C, C7H15NO2Si**

Rotational constants (GHz): 1.139, 0.880, 0.666

26
C7H15NO2Si
H -0.65 0.75 -2.57
H -3.20 0.18 1.36
H 0.98 1.48 -3.04
C -0.17 -0.39 2.50
C 0.24 -1.91 -0.50
O -0.39 -2.64 0.24
H -1.09 2.50 1.52
H -0.23 -1.47 2.59
C 2.44 0.33 -1.03
H 0.98 -3.34 -1.40
O 1.05 -2.38 -1.48
H -0.76 0.05 3.30
H -2.71 -1.36 0.65
Si -0.80 0.17 0.84
H 0.87 -0.09 2.64
C -0.57 2.02 0.69
C 0.40 0.86 -2.38
H 0.48 2.31 0.73
H -2.94 0.06 -0.38
N 0.20 -0.55 -0.45
C -2.58 -0.28 0.59
H 2.58 0.78 -0.05
H 2.97 0.94 -1.77
H -0.99 2.40 -0.24
H 2.89 -0.66 -1.00
C 0.99 0.23 -1.36